Bond lengths and angles (computed, gas phase, atoms numbered as in the SMILES, hydrogens last):

**O=C(O[C@@H]1Cc2c[nH]cc2CCO1)[C@@H]1CC[C@H]2SCC[C@@H]2N1**

bond: length (Å)
- O1=C2: 1.203
- C2-O3: 1.348
- O3-C4: 1.423
- C4-C5: 1.514
- C5-C6: 1.497
- C6:C7: 1.374
- C7:N8: 1.368
- N8:C9: 1.368
- C9:C10: 1.374
- C10-C11: 1.497
- C11-C12: 1.521
- C12-O13: 1.420
- C2-C14: 1.509
- C14-C15: 1.543
- C15-C16: 1.531
- C16-C17: 1.516
- C17-S18: 1.813
- S18-C19: 1.840
- C19-C20: 1.529
- C20-C21: 1.515
- C21-N22: 1.448
- O13-C4: 1.397
- N22-C14: 1.457
- C10:C6: 1.431
- C21-C17: 1.525
- C4-H23: 1.093
- C5-H24: 1.092
- C5-H25: 1.090
- C7-H26: 1.076
- N8-H27: 1.001
- C9-H28: 1.076
- C11-H29: 1.092
- C11-H30: 1.093
- C12-H31: 1.094
- C12-H32: 1.088
- C14-H33: 1.092
- C15-H34: 1.090
- C15-H35: 1.094
- C16-H36: 1.090
- C16-H37: 1.093
- C17-H38: 1.095
- C19-H39: 1.088
- C19-H40: 1.086
- C20-H41: 1.089
- C20-H42: 1.093
- C21-H43: 1.097
- N22-H44: 1.015

angle: value (degrees)
- O1-C2-O3: 124.5
- O1-C2-C14: 124.3
- O3-C2-C14: 111.1
- C2-O3-C4: 115.2
- O3-C4-C5: 107.3
- O3-C4-O13: 105.7
- C5-C4-O13: 112.6
- C4-C5-C6: 110.8
- C5-C6-C7: 125.8
- C5-C6-C10: 127.1
- C7-C6-C10: 107.1
- C6-C7-N8: 108.2
- C7-N8-C9: 109.5
- N8-C9-C10: 108.3

**O=C(OC1Cc2ccccc2C1)N1CC[C@@H]2NCCC[C@@H]2C1**

bond: length (Å)
- O1=C2: 1.214
- C2-O3: 1.353
- O3-C4: 1.439
- C4-C5: 1.533
- C5-C6: 1.506
- C6:C7: 1.387
- C7:C8: 1.394
- C8:C9: 1.393
- C9:C10: 1.394
- C10:C11: 1.387
- C11-C12: 1.508
- C2-N13: 1.358
- N13-C14: 1.454
- C14-C15: 1.524
- C15-C16: 1.528
- C16-N17: 1.464
- N17-C18: 1.463
- C18-C19: 1.525
- C19-C20: 1.524
- C20-C21: 1.527
- C21-C22: 1.528
- C12-C4: 1.529
- C22-N13: 1.455
- C11:C6: 1.395
- C21-C16: 1.540
- C4-H23: 1.086
- C5-H24: 1.088
- C5-H25: 1.093
- C7-H26: 1.082
- C8-H27: 1.081
- C9-H28: 1.081
- C10-H29: 1.082
- C12-H30: 1.088
- C12-H31: 1.093
- C14-H32: 1.085
- C14-H33: 1.093
- C15-H34: 1.091
- C15-H35: 1.090
- C16-H36: 1.095
- N17-H37: 1.013
- C18-H38: 1.090
- C18-H39: 1.092
- C19-H40: 1.092
- C19-H41: 1.095
- C20-H42: 1.094
- C20-H43: 1.092
- C21-H44: 1.097
- C22-H45: 1.094
- C22-H46: 1.085

angle: value (degrees)
- O1-C2-O3: 123.4
- O1-C2-N13: 125.1
- O3-C2-N13: 111.5
- C2-O3-C4: 115.6
- O3-C4-C5: 110.0
- O3-C4-C12: 104.5
- C5-C4-C12: 104.5
- C4-C5-C6: 102.6
- C5-C6-C7: 129.4
- C5-C6-C11: 110.0
- C7-C6-C11: 120.6
- C6-C7-C8: 118.9
- C7-C8-C9: 120.5
- C8-C9-C10: 120.5

**O=C(O[C@@H]1Cc2ccccc2CCO1)[C@@H]1CC[C@@H]2COCC[C@@H]2C1**

bond: length (Å)
- O1=C2: 1.201
- C2-O3: 1.359
- O3-C4: 1.415
- C4-C5: 1.520
- C5-C6: 1.506
- C6:C7: 1.394
- C7:C8: 1.390
- C8:C9: 1.388
- C9:C10: 1.390
- C10:C11: 1.394
- C11-C12: 1.506
- C12-C13: 1.525
- C13-O14: 1.417
- C2-C15: 1.508
- C15-C16: 1.532
- C16-C17: 1.527
- C17-C18: 1.529
- C18-C19: 1.538
- C19-O20: 1.418
- O20-C21: 1.415
- C21-C22: 1.526
- C22-C23: 1.540
- C23-C24: 1.527
- O14-C4: 1.399
- C24-C15: 1.523
- C11:C6: 1.403
- C23-C18: 1.532
- C4-H25: 1.094
- C5-H26: 1.089
- C5-H27: 1.093
- C7-H28: 1.083
- C8-H29: 1.081
- C9-H30: 1.081
- C10-H31: 1.082
- C12-H32: 1.093
- C12-H33: 1.091
- C13-H34: 1.095
- C13-H35: 1.088
- C15-H36: 1.096
- C16-H37: 1.089
- C16-H38: 1.093
- C17-H39: 1.093
- C17-H40: 1.094
- C18-H41: 1.094
- C19-H42: 1.097
- C19-H43: 1.089
- C21-H44: 1.088
- C21-H45: 1.097
- C22-H46: 1.091
- C22-H47: 1.092
- C23-H48: 1.095
- C24-H49: 1.092
- C24-H50: 1.091

angle: value (degrees)
- O1-C2-O3: 123.5
- O1-C2-C15: 125.8
- O3-C2-C15: 110.6
- C2-O3-C4: 115.7
- O3-C4-C5: 107.0
- O3-C4-O14: 105.3
- C5-C4-O14: 113.3
- C4-C5-C6: 113.1
- C5-C6-C7: 119.2
- C5-C6-C11: 121.7
- C7-C6-C11: 119.1
- C6-C7-C8: 121.4
- C7-C8-C9: 119.5
- C8-C9-C10: 119.5